# Computed geometry (isolated molecules, Å, at the energy minimum)

26
C11H11NO2S
C -1.143 0.274 0.189
H 1.829 -0.507 1.534
C 2.209 1.137 0.221
C -1.976 -1.568 -1.152
O -0.043 1.065 3.009
H 3.078 0.580 -0.116
O 3.529 3.046 0.984
H -1.319 1.232 0.658
H -2.965 -3.277 -1.999
C -0.744 -2.200 -0.996
H -4.050 -1.954 -1.565
H 2.363 2.745 -1.458
C 0.090 -0.359 0.332
H -0.581 -3.171 -1.446
H 1.223 -2.116 -0.151
C -3.068 -2.194 -1.970
N 1.760 2.250 2.222
H 1.762 2.963 2.934
C 1.236 0.283 1.063
S 1.368 1.882 -1.212
H -3.037 -1.830 -2.997
C 0.846 1.208 2.213
C -2.159 -0.326 -0.544
C 2.630 2.263 1.150
H -3.112 0.177 -0.640
C 0.275 -1.605 -0.263
SMILES: Cc1ccc([C@@H]2C(=O)NC(=O)[C@@H]2S)cc1

26
C11H11NO2S
H 4.172 1.890 -0.396
H -1.608 -1.646 2.161
H 0.855 0.891 -2.044
H -3.389 -0.285 3.245
H 0.321 -1.682 0.647
H 2.232 0.283 0.543
C 1.003 0.158 -1.247
C -2.233 1.194 0.446
C 2.337 0.435 -0.531
C -3.621 0.179 2.289
H 2.982 -2.311 -2.251
N 2.573 -1.501 -1.814
O 0.425 -1.833 -2.556
C 1.232 -1.176 -1.957
C 3.307 -0.613 -1.055
C -1.481 -0.847 1.441
O 4.488 -0.684 -0.836
H -2.948 2.003 0.384
S 2.933 2.111 -0.855
H -3.974 1.191 2.475
C -1.139 1.179 -0.413
H -4.442 -0.382 1.840
C -0.388 -0.865 0.587
C -0.204 0.152 -0.350
H -1.011 1.975 -1.135
C -2.422 0.182 1.384
SMILES: Cc1ccc([C@@H]2C(=O)NC(=O)[C@H]2S)cc1

18
C7H6N2O3
C 0.940 -0.380 -0.980
O -2.278 -1.017 -0.578
O -0.076 1.771 1.709
O 3.276 0.369 -1.053
C 1.136 -1.770 -0.573
H -0.726 0.988 -0.941
C -2.652 -0.119 0.475
N 1.278 -2.858 -0.210
H -0.924 -1.363 1.014
H 0.837 -0.346 -2.062
H 2.452 1.818 0.985
C -0.231 0.309 -0.245
C 0.449 1.187 0.800
H -2.899 0.885 0.157
N 1.798 1.234 0.487
C -1.279 -0.588 0.343
C 2.183 0.430 -0.567
H -3.283 -0.550 1.239
SMILES: N#C[C@@H]1C(=O)NC(=O)[C@@H]1[C@H]1CO1

16
C6H5FN2O2
N 2.219 0.967 2.035
F -0.091 1.974 -0.398
O -2.177 -0.515 -1.499
C 1.214 -0.865 -0.816
N 0.086 -0.919 -1.614
O 2.344 -1.040 -1.168
H -1.431 -0.608 1.128
H 0.135 -1.127 -2.599
C 0.708 -0.617 0.612
C 1.578 0.261 1.383
C -0.911 1.374 0.544
H 0.712 -1.596 1.096
H -0.614 1.737 1.526
C -1.089 -0.545 -0.991
C -0.743 -0.129 0.435
H -1.940 1.651 0.326
SMILES: N#C[C@@H]1C(=O)NC(=O)[C@@H]1CF